**Bond strengths (calculated, gas phase, 298.15 K, some bonds left out, ±2 kJ/mol)**

CNc1cn[nH]n1

bond: radicals formed | bond dissociation enthalpy (kJ/mol)
C-H: CNc1[c]n[nH]n1 + hydrogen atom ([H]) | 501.4
C-N: C[NH] + [c]1cn[nH]n1 | 448.9
C-H: [CH2]Nc1cn[nH]n1 + hydrogen atom ([H]) | 387.7
N-H: CNC1=N[N]N=C1 + hydrogen atom ([H]) | 386.8
N-H: C[N]c1cn[nH]n1 + hydrogen atom ([H]) | 369.7
C-N: methyl radical ([CH3]) + [NH]c1cn[nH]n1 | 304.9

CNc1cnc(C(=O)C2(B(O)O)CCC2(O)OC)cc1C

B-O: CNc1cnc(C(=O)C2([B]O)CCC2(O)OC)cc1C + hydroxyl radical ([OH]) | 629.5
O-H: CNc1cnc(C(=O)C2(B([O])O)CCC2(O)OC)cc1C + hydrogen atom ([H]) | 484.4
C-H: CNc1cnc(C(=O)C2(B(O)O)CCC2(O)OC)[c]c1C + hydrogen atom ([H]) | 480.8
C-H: CNc1[c]nc(C(=O)C2(B(O)O)CCC2(O)OC)cc1C + hydrogen atom ([H]) | 450.2
O-H: CNc1cnc(C(=O)C2(B(O)O)CCC2([O])OC)cc1C + hydrogen atom ([H]) | 443.0
C-C: CNc1[c]cc(C(=O)C2(B(O)O)CCC2(O)OC)nc1 + methyl radical ([CH3]) | 439.9
C-O: CNc1cnc(C(=O)C2(B(O)O)CC[C]2OC)cc1C + hydroxyl radical ([OH]) | 438.8
C-N: C[NH] + COC1(O)CCC1(B(O)O)C(=O)c1cc(C)[c]cn1 | 435.8
C-H: CNc1cnc(C(=O)C2(B(O)O)C[CH]C2(O)OC)cc1C + hydrogen atom ([H]) | 429.0
C-C: CNc1cn[c]cc1C + COC1(O)CCC1([C]=O)B(O)O | 423.8
C-B: CNc1cnc(C(=O)[C]2CCC2(O)OC)cc1C + O[B]O | 420.7
C-H: CNc1cnc(C(=O)C2(B(O)O)[CH]CC2(O)OC)cc1C + hydrogen atom ([H]) | 420.5
C-H: [CH2]OC1(O)CCC1(B(O)O)C(=O)c1cc(C)c(NC)cn1 + hydrogen atom ([H]) | 408.8
C-H: [CH2]Nc1cnc(C(=O)C2(B(O)O)CCC2(O)OC)cc1C + hydrogen atom ([H]) | 386.2
C-O: CNc1cnc(C(=O)C2(B(O)O)CC[C]2O)cc1C + methoxy radical (C[O]) | 383.4
N-H: C[N]c1cnc(C(=O)C2(B(O)O)CCC2(O)OC)cc1C + hydrogen atom ([H]) | 379.3
C-H: [CH2]c1cc(C(=O)C2(B(O)O)CCC2(O)OC)ncc1NC + hydrogen atom ([H]) | 378.7
C-C: CNc1cnc([C]=O)cc1C + COC1(O)CC[C]1B(O)O | 371.2
C-N: methyl radical ([CH3]) + COC1(O)CCC1(B(O)O)C(=O)c1cc(C)c([NH])cn1 | 309.5

CNc1cnc[nH]1

C-H: CNc1[c]nc[nH]1 + hydrogen atom ([H]) | 491.9
C-H: CNc1cn[c][nH]1 + hydrogen atom ([H]) | 484.8
C-N: C[NH] + [c]1cnc[nH]1 | 439.4
C-H: [CH2]Nc1cnc[nH]1 + hydrogen atom ([H]) | 389.0
N-H: C[N]c1cnc[nH]1 + hydrogen atom ([H]) | 328.3
N-H: CNC1=CN=C[N]1 + hydrogen atom ([H]) | 324.5
C-N: methyl radical ([CH3]) + [NH]c1cnc[nH]1 | 256.3

CNc1cncc(P(C)C)c1

C-H: CNc1[c]c(P(C)C)cnc1 + hydrogen atom ([H]) | 463.8
C-H: CNc1cn[c]c(P(C)C)c1 + hydrogen atom ([H]) | 447.9
C-H: CNc1[c]ncc(P(C)C)c1 + hydrogen atom ([H]) | 441.8
C-N: C[NH] + CP(C)c1c[c]cnc1 | 421.0
C-H: [CH2]P(C)c1cncc(NC)c1 + hydrogen atom ([H]) | 405.7
C-H: [CH2]Nc1cncc(P(C)C)c1 + hydrogen atom ([H]) | 383.0
N-H: C[N]c1cncc(P(C)C)c1 + hydrogen atom ([H]) | 371.9
C-P: CNc1c[c]cnc1 + C[P]C | 357.2
C-N: methyl radical ([CH3]) + CP(C)c1cncc([NH])c1 | 304.7
C-P: CNc1cncc([P]C)c1 + methyl radical ([CH3]) | 293.2

CNc1cncc(SC)n1

C-H: CNc1cn[c]c(SC)n1 + hydrogen atom ([H]) | 455.1
C-H: CNc1[c]ncc(SC)n1 + hydrogen atom ([H]) | 445.7
C-N: C[NH] + CSc1cnc[c]n1 | 427.1
C-H: [CH2]Sc1cncc(NC)n1 + hydrogen atom ([H]) | 394.3
C-H: [CH2]Nc1cncc(SC)n1 + hydrogen atom ([H]) | 383.0
N-H: C[N]c1cncc(SC)n1 + hydrogen atom ([H]) | 378.5
C-S: CNc1cnc[c]n1 + C[S] | 351.8
C-N: methyl radical ([CH3]) + CSc1cncc([NH])n1 | 313.3
C-S: CNc1cncc([S])n1 + methyl radical ([CH3]) | 296.7

CNc1cnccn1

C-H: CNc1cn[c]cn1 + hydrogen atom ([H]) | 457.8
C-H: CNc1cnc[c]n1 + hydrogen atom ([H]) | 449.6
C-N: C[NH] + [c]1cnccn1 | 426.5
N-H: C[N]c1cnccn1 + hydrogen atom ([H]) | 385.7
C-H: [CH2]Nc1cnccn1 + hydrogen atom ([H]) | 385.2
C-N: methyl radical ([CH3]) + [NH]c1cnccn1 | 320.9